## Bond dissociation enthalpies of CC(C)(C)c1ccc2ccccc2c1, calculated (gas phase, 298.15 K, machine-learned potential, ±0.03 eV)

| bond | radicals formed | bond dissociation enthalpy (eV) |
| --- | --- | --- |
| C-C | methyl radical, [CH3] + C[C](C)c1ccc2ccccc2c1 | 3.274 |
| C-C | tert-butyl radical, C[C](C)C + [c]1ccc2ccccc2c1 | 4.290 |
| C-H | [CH2]C(C)(C)c1ccc2ccccc2c1 + hydrogen atom, [H] | 4.424 |
| C-H | CC(C)(C)c1[c]cc2ccccc2c1 + hydrogen atom, [H] | 4.827 |
| C-H | CC(C)(C)c1[c]c2ccccc2cc1 + hydrogen atom, [H] | 4.848 |
| C-H | CC(C)(C)c1ccc2cc[c]cc2c1 + hydrogen atom, [H] | 4.886 |
| C-H | CC(C)(C)c1c[c]c2ccccc2c1 + hydrogen atom, [H] | 4.889 |
| C-H | CC(C)(C)c1ccc2c[c]ccc2c1 + hydrogen atom, [H] | 4.889 |
| C-H | CC(C)(C)c1ccc2ccc[c]c2c1 + hydrogen atom, [H] | 4.899 |
| C-H | CC(C)(C)c1ccc2[c]cccc2c1 + hydrogen atom, [H] | 4.899 |